# Electron affinities of radicals (computed, isolated molecules, 298.15 K, ±0.5 kcal/mol)

radical           anion              electron affinity (kcal/mol)
C=CC(N)[N]C=CCl   C=CC(N)[N-]C=CCl   40.0
C=CC([NH])NC=CCl  C=CC([NH-])NC=CCl  40.1
C=CC([S])NC=CCO   C=CC([S-])NC=CCO   62.4